Conformers, calculated (gas phase, atoms numbered as in the SMILES, hydrogens last, from a machine-learned potential, ±0.4 kJ/mol):

NC(=O)N(CC(=O)O)C(=O)O

| conformer | shape | relative energy (kJ/mol) |
| --- | --- | --- |
| 1 | H12-N1-C2-O3 156°; N1-C2-N4-C5 -10°; C2-N4-C5-C6 84°; N4-C5-C6-O7 -101°; C5-C6-O8-H16 -5°; hydrogen bond N1-H···O7 2.18 Å; hydrogen bond O8-H···O10 1.89 Å; hydrogen bond O11-H···O3 1.62 Å | 0.0 |
| 2 | H12-N1-C2-O3 172°; N1-C2-N4-C5 179°; C2-N4-C5-C6 -92°; N4-C5-C6-O7 0°; C5-C6-O8-H16 -179°; hydrogen bond N1-H···O10 1.87 Å | 0.8 |
| 3 | H12-N1-C2-O3 7°; N1-C2-N4-C5 -14°; C2-N4-C5-C6 85°; N4-C5-C6-O7 -35°; C5-C6-O8-H16 177°; hydrogen bond N1-H···O7 2.09 Å; hydrogen bond O11-H···O3 1.62 Å | 5.2 |
| 4 | H12-N1-C2-O3 -173°; N1-C2-N4-C5 169°; C2-N4-C5-C6 84°; N4-C5-C6-O7 121°; C5-C6-O8-H16 -3°; hydrogen bond N1-H···O10 1.87 Å; hydrogen bond O8-H···O3 1.77 Å | 8.0 |
| 5 | H12-N1-C2-O3 -10°; N1-C2-N4-C5 179°; C2-N4-C5-C6 83°; N4-C5-C6-O7 4°; C5-C6-O8-H16 -180° | 15.0 |

CO[C@@]1(S)C[C@@]1(N)S[C@@]1(C)SC[C@@H]1N

| conformer | shape | relative energy (kJ/mol) |
| --- | --- | --- |
| 1 | C1-O2-C3-S4 -76°; O2-C3-S4-H18 -172°; C5-C6-N7-H21 -152°; C5-C6-S8-C9 160°; C6-S8-C9-C10 -53° | 0.0 |
| 2 | C1-O2-C3-S4 64°; O2-C3-S4-H18 45°; C5-C6-N7-H21 -154°; C5-C6-S8-C9 -85°; C6-S8-C9-C10 53°; hydrogen bond N7-H···N14 2.25 Å | 0.7 |
| 3 | C1-O2-C3-S4 -73°; O2-C3-S4-H18 96°; C5-C6-N7-H21 -157°; C5-C6-S8-C9 -88°; C6-S8-C9-C10 53° | 3.3 |
| 4 | C1-O2-C3-S4 -76°; O2-C3-S4-H18 -173°; C5-C6-N7-H21 91°; C5-C6-S8-C9 160°; C6-S8-C9-C10 -55° | 6.5 |
| 5 | C1-O2-C3-S4 -73°; O2-C3-S4-H18 -65°; C5-C6-N7-H21 -49°; C5-C6-S8-C9 -61°; C6-S8-C9-C10 -49° | 6.9 |

CO[C@@]1(S)C[C@]1(N)S[C@@]1(C)SC[C@H]1N

| conformer | shape | relative energy (kJ/mol) |
| --- | --- | --- |
| 1 | C1-O2-C3-S4 -69°; O2-C3-S4-H18 -69°; C5-C6-N7-H21 58°; C5-C6-S8-C9 -166°; C6-S8-C9-C10 -87°; hydrogen bond N7-H···O2 2.12 Å | 0.0 |
| 2 | C1-O2-C3-S4 -75°; O2-C3-S4-H18 -176°; C5-C6-N7-H21 78°; C5-C6-S8-C9 -159°; C6-S8-C9-C10 37°; hydrogen bond N7-H···O2 2.19 Å; hydrogen bond N7-H···N14 2.12 Å | 8.4 |
| 3 | C1-O2-C3-S4 -69°; O2-C3-S4-H18 88°; C5-C6-N7-H21 -59°; C5-C6-S8-C9 -161°; C6-S8-C9-C10 48°; hydrogen bond N7-H···O2 2.11 Å | 10.7 |
| 4 | C1-O2-C3-S4 65°; O2-C3-S4-H18 -150°; C5-C6-N7-H21 -66°; C5-C6-S8-C9 -165°; C6-S8-C9-C10 46°; hydrogen bond N7-H···O2 2.25 Å | 15.8 |
| 5 | C1-O2-C3-S4 66°; O2-C3-S4-H18 -96°; C5-C6-N7-H21 -91°; C5-C6-S8-C9 46°; C6-S8-C9-C10 45° | 17.3 |

CNc1sc(CSC)c(NC(=O)n2cnnn2)c1C(F)(F)F

| conformer | shape | relative energy (kJ/mol) |
| --- | --- | --- |
| 1 | C1-N2-C3-S4 -17°; S4-C5-C6-S7 128°; C5-C6-S7-C8 -57°; C5-C9-N10-C11 -43°; C9-N10-C11-O12 -7° | 0.0 |
| 2 | C1-N2-C3-S4 14°; S4-C5-C6-S7 -109°; C5-C6-S7-C8 -162°; C5-C9-N10-C11 123°; C9-N10-C11-O12 8° | 8.5 |
| 3 | C1-N2-C3-S4 -13°; S4-C5-C6-S7 73°; C5-C6-S7-C8 62°; C5-C9-N10-C11 -117°; C9-N10-C11-O12 3° | 9.4 |
| 4 | C1-N2-C3-S4 11°; S4-C5-C6-S7 117°; C5-C6-S7-C8 -52°; C5-C9-N10-C11 102°; C9-N10-C11-O12 10° | 10.2 |
| 5 | C1-N2-C3-S4 16°; S4-C5-C6-S7 -70°; C5-C6-S7-C8 88°; C5-C9-N10-C11 -59°; C9-N10-C11-O12 7° | 12.4 |

CC[C@@H]1C[C@@]2(C(N)=O)C[C@@]2(CSc2nnns2)CN1

| conformer | shape | relative energy (kJ/mol) |
| --- | --- | --- |
| 1 | C1-C2-C3-C4 69°; C4-C5-C6-N7 146°; C5-C6-N7-H28 15°; C9-C10-C11-S12 77°; C10-C11-S12-C13 -94° | 0.0 |
| 2 | C1-C2-C3-C4 -62°; C4-C5-C6-N7 -49°; C5-C6-N7-H28 -15°; C9-C10-C11-S12 78°; C10-C11-S12-C13 173° | 3.0 |
| 3 | C1-C2-C3-C4 179°; C4-C5-C6-N7 99°; C5-C6-N7-H28 -5°; C9-C10-C11-S12 -152°; C10-C11-S12-C13 -102° | 3.5 |
| 4 | C1-C2-C3-C4 -175°; C4-C5-C6-N7 81°; C5-C6-N7-H28 -176°; C9-C10-C11-S12 -151°; C10-C11-S12-C13 -108° | 4.3 |
| 5 | C1-C2-C3-C4 -171°; C4-C5-C6-N7 122°; C5-C6-N7-H28 -14°; C9-C10-C11-S12 79°; C10-C11-S12-C13 174° | 5.7 |

CC[C@@H]1C[C@@]2(C(N)=O)C[C@]2(CSc2nnns2)CN1

| conformer | shape | relative energy (kJ/mol) |
| --- | --- | --- |
| 1 | C1-C2-C3-C4 -169°; C4-C5-C6-N7 26°; C5-C6-N7-H28 16°; C9-C10-C11-S12 -83°; C10-C11-S12-C13 -173° | 0.0 |
| 2 | C1-C2-C3-C4 -171°; C4-C5-C6-N7 27°; C5-C6-N7-H28 -174°; C9-C10-C11-S12 -92°; C10-C11-S12-C13 -108° | 4.2 |
| 3 | C1-C2-C3-C4 -172°; C4-C5-C6-N7 29°; C5-C6-N7-H28 -24°; C9-C10-C11-S12 -94°; C10-C11-S12-C13 96° | 5.6 |
| 4 | C1-C2-C3-C4 -65°; C4-C5-C6-N7 -31°; C5-C6-N7-H28 -176°; C9-C10-C11-S12 -82°; C10-C11-S12-C13 -104°; hydrogen bond N7-H···N19 1.95 Å | 7.9 |
| 5 | C1-C2-C3-C4 63°; C4-C5-C6-N7 29°; C5-C6-N7-H28 -31°; C9-C10-C11-S12 -79°; C10-C11-S12-C13 -173° | 9.7 |